## Computed isomers (isolated molecules, 298.15 K)

### C6H7ClO2 (±0.8 kJ/mol)

isomer: enthalpy above the lowest of these (kJ/mol)
C=CO[C@@H](C=O)/C=C\Cl: 2
C=CO[C@@H](C=O)/C=C/Cl: 0

### C16H25N3OS (±4 kJ/mol)

C1C[C@@H]2CC[C@H]3C[C@@H](COc4nnsn4)CCC[C@@H]3[C@H]2C1: 31
Oc1cnn(CC[C@@H]2C[C@@H]3CCCC[C@@]34CSCC[C@@H]24)n1: 0

### C13H19F2N5O2 (±1.3 kJ/mol)

F[C@@H]1N[C@@](F)(OC[C@@H]2CC[C@@H]3NC[C@H]3C2)[C@@H]1Cc1nnno1: 33
F[C@@H]1N[C@@](F)(OC[C@H]2CC[C@H]3NC[C@@H]3C2)[C@@H]1Cc1nnno1: 29
F[C@@H]1N[C@@](F)(OC[C@H]2CC[C@H]3NC[C@H]3C2)[C@H]1Cc1nnno1: 7
F[C@@H]1N[C@@](F)(OC[C@H]2CC[C@H]3NC[C@H]3C2)[C@@H]1Cc1nnno1: 0

### C9H15FO (±0.9 kJ/mol)

C=C[C@@H](CC)OC/C=C\CF: 7
C=C[C@@H](CC)OC/C=C/CF: 0

### C10H12BNO3 (±1 kJ/mol)

Cc1ccc(CC(=O)/N=C/B(O)O)cc1: 1
Cc1ccc(CC(=O)/N=C\B(O)O)cc1: 0

### C9H15NO2S (±1 kJ/mol)

CC(=O)[C@@H]1C[C@@H]2CSC[C@@H](N)[C@H]2O1: 4
CC(=O)[C@@H]1C[C@H]2CSC[C@@H](N)[C@@H]2O1: 2
CC(=O)[C@@H]1C[C@@H]2CSC[C@@H](N)[C@@H]2O1: 1
CC(=O)[C@@H]1C[C@@H]2CSC[C@H](N)[C@@H]2O1: 0

### C9H13NSi (±0.9 kJ/mol)

C/N=C(/[SiH3])Cc1ccccc1: 9
C/N=C(\[SiH3])Cc1ccccc1: 0

### C10H15FN6O2 (±1.2 kJ/mol)

CCO[C@@H](Nc1cnncn1)O/N=C/[C@@H]1CN[C@@H]1F: 9
CCO[C@@H](Nc1cnncn1)O/N=C/[C@H]1CN[C@@H]1F: 5
CCO[C@@H](Nc1cnncn1)O/N=C/[C@@H]1CN[C@H]1F: 4
CCO[C@@H](Nc1cnncn1)O/N=C\[C@@H]1CN[C@@H]1F: 0